# Acidities, computed (isolated molecules, 298.15 K, machine-learned potential, ±0.5 kcal/mol)

## C#CCC1CC1CC

{"ion_formed": "[C-]#CCC1CC1CC", "atom": "C", "deprotonation_enthalpy_kcal_per_mol": 378.6}

## CC(=O)OCc1ccc(C(F)(F)F)cc1

{"ion_formed": "[CH2-]C(=O)OCc1ccc(C(F)(F)F)cc1", "atom": "C", "deprotonation_enthalpy_kcal_per_mol": 362.5}

## CS(N)(=O)=O

{"ion_formed": "CS([NH-])(=O)=O", "atom": "N", "deprotonation_enthalpy_kcal_per_mol": 346.7}
{"ion_formed": "[CH2-]S(N)(=O)=O", "atom": "C", "deprotonation_enthalpy_kcal_per_mol": 369.1}

## CC(=O)OCCc1ccc(F)cc1

{"ion_formed": "[CH2-]C(=O)OCCc1ccc(F)cc1", "atom": "C", "deprotonation_enthalpy_kcal_per_mol": 365.5}

## C#CCC=CC(=O)CCc1ccccc1

{"ion_formed": "C#CCC=CC(=O)[CH-]Cc1ccccc1", "atom": "C", "deprotonation_enthalpy_kcal_per_mol": 353.5}
{"ion_formed": "[C-]#CCC=CC(=O)CCc1ccccc1", "atom": "C", "deprotonation_enthalpy_kcal_per_mol": 371.9}

## O=Cc1cccc(CCCO)c1

{"ion_formed": "O=Cc1cccc(CCC[O-])c1", "atom": "O", "deprotonation_enthalpy_kcal_per_mol": 364.1}

## O=C(O)CCC(=O)C=CO

{"ion_formed": "O=C(O)CCC(=O)C=C[O-]", "atom": "O", "deprotonation_enthalpy_kcal_per_mol": 324.3}
{"ion_formed": "O=C([O-])CCC(=O)C=CO", "atom": "O", "deprotonation_enthalpy_kcal_per_mol": 340.2}
{"ion_formed": "O=C(C=CO)[CH-]CC(=O)O", "atom": "C", "deprotonation_enthalpy_kcal_per_mol": 347.3}
{"ion_formed": "O=C(O)[CH-]CC(=O)C=CO", "atom": "C", "deprotonation_enthalpy_kcal_per_mol": 363.7}

## OCc1cocc1CO

{"ion_formed": "[O-]Cc1cocc1CO", "atom": "O", "deprotonation_enthalpy_kcal_per_mol": 354.6}

## COC(=O)CC(O)CN(C)C

{"ion_formed": "COC(=O)[CH-]C(O)CN(C)C", "atom": "C", "deprotonation_enthalpy_kcal_per_mol": 364.7}
{"ion_formed": "COC(=O)CC([O-])CN(C)C", "atom": "O", "deprotonation_enthalpy_kcal_per_mol": 368.1}